Acidities of CC(=O)c1ccc(Cl)cc1C(F)(F)F (computed, isolated molecules, 298.15 K, ±0.6 kcal/mol)

| ion formed | atom | deprotonation enthalpy (kcal/mol) |
| --- | --- | --- |
| [CH2-]C(=O)c1ccc(Cl)cc1C(F)(F)F | C | 352.8 |